Calculated vibrations (isolated molecules, harmonic)

CS(=O)(=O)[C@]1(S)CC[C@@](S)(CO)C1, C7H14O3S3:

Frequencies (harmonic, cm-1): 27, 64, 96, 120, 164, 184, 186, 201, 239, 248, 278, 292, 298, 314, 337, 352, 371, 381, 423, 435, 468, 508, 543, 596, 620, 694, 765, 808, 868, 884, 890, 902, 948, 973, 975, 992, 999, 1050, 1075, 1082, 1116, 1154, 1170, 1180, 1219, 1253, 1264, 1277, 1323, 1348, 1354, 1361, 1370, 1376, 1432, 1456, 1466, 1487, 1490, 1502, 1514, 2683, 2694, 2998, 3051, 3056, 3059, 3066, 3080, 3112, 3120, 3133, 3167, 3190, 3764
Zero-point energy: 132.9 kcal/mol
Entropy at 298.15 K (vibrations below 60 cm^-1 counted as 60): 502.9 J/(mol K)
Rotational constants (GHz): 0.918, 0.392, 0.352

C#C[C@H]1CCCCO[C@](C=C)([C@H](COC)[C@@H]2C[C@H](OCC)N2)[C@@H]1O, C19H31NO4:

Frequencies (harmonic, cm-1): 18, 32, 38, 57, 68, 77, 84, 88, 100, 118, 136, 138, 159, 172, 182, 194, 210, 239, 251, 254, 255, 269, 284, 288, 300, 311, 330, 339, 366, 378, 394, 434, 457, 467, 482, 496, 512, 548, 557, 597, 611, 634, 638, 646, 688, 697, 734, 754, 793, 804, 829, 835, 870, 882, 892, 919, 934, 950, 963, 965, 982, 986, 996, 1006, 1017, 1031, 1043, 1058, 1064, 1085, 1093, 1099, 1107, 1116, 1121, 1130, 1140, 1144, 1149, 1173, 1177, 1186, 1191, 1196, 1214, 1227, 1230, 1236, 1252, 1268, 1272, 1286, 1298, 1307, 1310, 1317, 1330, 1332, 1336, 1363, 1367, 1372, 1375, 1384, 1396, 1401, 1403, 1406, 1411, 1415, 1437, 1446, 1455, 1479, 1480, 1487, 1493, 1493, 1496, 1500, 1502, 1510, 1513, 1524, 1532, 1533, 1684, 2167, 2979, 2986, 3007, 3019, 3028, 3029, 3030, 3034, 3035, 3041, 3050, 3054, 3064, 3069, 3069, 3075, 3078, 3089, 3089, 3095, 3111, 3129, 3135, 3136, 3144, 3154, 3156, 3254, 3464, 3540, 3635
Zero-point energy: 303.1 kcal/mol
Entropy at 298.15 K (vibrations below 60 cm^-1 counted as 60): 705.1 J/(mol K)
Rotational constants (GHz): 0.405, 0.143, 0.126

C#C[C@H]1CCCCO[C@](C=C)([C@@H](COC)[C@H]2C[C@H](OCC)N2)[C@@H]1O, C19H31NO4:

Frequencies (harmonic, cm-1): 25, 47, 49, 55, 65, 80, 89, 101, 119, 120, 131, 141, 156, 164, 192, 208, 222, 235, 237, 243, 258, 265, 279, 299, 320, 329, 333, 339, 364, 374, 390, 419, 444, 480, 489, 519, 537, 539, 578, 607, 624, 638, 650, 657, 733, 747, 761, 784, 799, 800, 824, 842, 868, 874, 920, 925, 933, 938, 940, 949, 988, 991, 1001, 1009, 1014, 1022, 1033, 1043, 1060, 1075, 1082, 1095, 1102, 1112, 1124, 1132, 1137, 1155, 1161, 1163, 1169, 1183, 1194, 1208, 1215, 1218, 1227, 1258, 1266, 1272, 1284, 1285, 1290, 1306, 1321, 1323, 1324, 1337, 1340, 1347, 1359, 1379, 1382, 1393, 1398, 1400, 1409, 1411, 1413, 1419, 1433, 1437, 1446, 1478, 1482, 1485, 1494, 1499, 1500, 1500, 1506, 1510, 1511, 1522, 1526, 1540, 1684, 2167, 2976, 2982, 2991, 3008, 3013, 3022, 3028, 3029, 3034, 3037, 3041, 3043, 3047, 3052, 3055, 3070, 3090, 3097, 3102, 3120, 3121, 3125, 3127, 3133, 3154, 3182, 3198, 3252, 3384, 3463, 3526
Zero-point energy: 303.2 kcal/mol
Entropy at 298.15 K (vibrations below 60 cm^-1 counted as 60): 699.5 J/(mol K)
Rotational constants (GHz): 0.327, 0.170, 0.142